# Computed electron affinities of radicals (isolated molecules, 298.15 K, ±0.02 eV)

radical: anion, electron affinity (eV)
- C[N]C(O)C(C)C1CC1: C[N-]C(O)C(C)C1CC1, 1.366
- CC(=O)CN[CH]C=O: CC(=O)CN[CH-]C=O, 1.431
- CC(=O)[CH]NCC=O: CC(=O)[CH-]NCC=O, 1.573
- C[Si](C)(C)CC=N[O]: C[Si](C)(C)CC=N[O-], 1.576
- CC(=O)C[N]CC=O: CC(=O)C[N-]CC=O, 1.756
- [CH2]C(=O)OCC=CCS: [CH2-]C(=O)OCC=CCS, 2.118
- [CH2]C(=O)CNCC=O: [CH2-]C(=O)CNCC=O, 2.226
- CNC([O])C(C)C1CC1: CNC([O-])C(C)C1CC1, 2.259
- CC(=O)OCC=CC[S]: CC(=O)OCC=CC[S-], 2.302
- [N-]=[N+]=NC(=O)[CH]CN: [N-]=[N+]=NC(=O)[CH-]CN, 2.399
- [O]C(=O)C=CC1CCC1: O=C([O-])C=CC1CCC1, 3.382